## Computed electron affinities of radicals (isolated molecules, 298.15 K, machine-learned potential, ±0.5 kcal/mol)

| radical | anion | electron affinity (kcal/mol) |
| --- | --- | --- |
| [NH]c1oc(C(=O)O)cc1CO | [NH-]c1oc(C(=O)O)cc1CO | 54.3 |
| [O]c1cc(-c2ccc([N+](=O)[O-])cc2)ccn1 | O=[N+]([O-])c1ccc(-c2ccnc([O-])c2)cc1 | 74.0 |
| Nc1oc(C([O])=O)cc1CO | Nc1oc(C(=O)[O-])cc1CO | 83.2 |